# Reaction thermochemistry (calculated, gas phase, 298.15 K, ±2 to 4 kJ/mol)

reaction: type | reaction enthalpy (kJ/mol)
[N-]=[N+]=NC(=O)CC(=O)OCCc1ccccc1 + ClCl -> [N-]=[N+]=NC(=O)CC(=O)OCCc1cccc(Cl)c1 + Cl: chlorination of the aromatic ring | -120.8
[N-]=[N+]=NC(=O)CC(=O)OCCc1ccccc1 + C#C -> O=C(CC(=O)n1ccnn1)OCCc1ccccc1: addition of acetylene to the azide | -252.8
[N-]=[N+]=NC(=O)CC(=O)OCCc1ccccc1 -> O=C=NCC(=O)OCCc1ccccc1 + N#N: rearrangement of the acyl azide to the isocyanate | -225.4
[N-]=[N+]=NC(=O)CC(=O)OCCc1ccccc1 + C -> CCc1ccccc1 + COC(=O)CC(=O)N=[N+]=[N-]: exchange of groups with methane | 31.9
OCC=CCCl + Cl -> OCC(Cl)CCCl: addition of hydrogen chloride to the C=C bond | -76.5
OCC=CCCl + ClCl -> OC(Cl)C=CCCl + Cl: chlorination of a saturated carbon | -137.1
OCC=CCCl + Br -> OCC(Br)CCCl: addition of hydrogen bromide to the C=C bond | -84.8
OCC=CCCl + Cl -> OCCC(Cl)CCl: addition of hydrogen chloride to the C=C bond | -69.1
N#Cc1ccc(CPc2ccc(N)cc2)cc1 + ClCl -> N#Cc1ccc(C(Cl)Pc2ccc(N)cc2)cc1 + Cl: chlorination of a saturated carbon | -111.6
N#Cc1ccc(CPc2ccc(N)cc2)cc1 + ClCl -> N#Cc1ccc(CPc2ccc(N)cc2)cc1Cl + Cl: chlorination of the aromatic ring | -115.7
N#Cc1ccc(CPc2ccc(N)cc2)cc1 + ClCl -> N#Cc1ccc(CPc2ccc(N)cc2)c(Cl)c1 + Cl: chlorination of the aromatic ring | -122.1
N#Cc1ccc(CPc2ccc(N)cc2)cc1 + O[N+](=O)[O-] -> N#Cc1ccc(CPc2ccc(N)cc2[N+](=O)[O-])cc1 + O: nitration of the aromatic ring with nitric acid | -114.3
CS(=O)C1C=CCC1 + Br -> CS(=O)C1CCC(Br)C1: addition of hydrogen bromide to the C=C bond | -72.5
CS(=O)C1C=CCC1 + Cl -> CS(=O)C1CCCC1Cl: addition of hydrogen chloride to the C=C bond | -58.5
CS(=O)C1C=CCC1 + Br -> CS(=O)C1CCCC1Br: addition of hydrogen bromide to the C=C bond | -66.1
CS(=O)C1C=CCC1 + O -> CS(=O)C1CCCC1O: addition of water to the C=C bond | -45.8